Calculated enthalpies of homolysis (isolated molecules, 298.15 K, some bonds left out, ±2 kJ/mol)

C1=NC1Oc1ccccc1

bond: radicals formed; enthalpy of homolysis (kJ/mol)
C-O: [CH]1C=N1 + [O]c1ccccc1 (phenoxy radical); 313.8
C-H: [C]1=NC1Oc1ccccc1 + [H] (hydrogen atom); 410.9
C-H: C1=N[C]1Oc1ccccc1 + [H] (hydrogen atom); 438.7
C-H: [c]1cccc(OC2C=N2)c1 + [H] (hydrogen atom); 470.9
C-H: [c]1ccc(OC2C=N2)cc1 + [H] (hydrogen atom); 475.3
C-H: [c]1ccccc1OC1C=N1 + [H] (hydrogen atom); 475.9

C1=NC1c1ccccc1

C-H: [C]1=NC1c1ccccc1 + [H] (hydrogen atom); 396.3
C-H: C1=N[C]1c1ccccc1 + [H] (hydrogen atom); 404.9
C-C: [CH]1C=N1 + [c]1ccccc1 (phenyl radical); 455.9
C-H: [c]1cccc(C2C=N2)c1 + [H] (hydrogen atom); 471.0
C-H: [c]1ccccc1C1C=N1 + [H] (hydrogen atom); 472.6
C-H: [c]1ccc(C2C=N2)cc1 + [H] (hydrogen atom); 472.9